Enthalpies of isomers, computed (gas phase, 298.15 K, ±0.2 kcal/mol)

**C13H15NO**

isomer                            ΔH relative to the lowest isomer listed (kcal/mol)
N#CC[C@@H]1CC[C@H](Oc2ccccc2)C1   0.2
N#CC[C@@H]1CC[C@@H](Oc2ccccc2)C1  0.0

**C6H10FNO2**

isomer              ΔH relative to the lowest isomer listed (kcal/mol)
CC(=O)OCN(C)/C=C/F  0.0
CC(=O)OCN(C)/C=C\F  0.1

**C8H10O2**

isomer                      ΔH relative to the lowest isomer listed (kcal/mol)
C#CC[C@@H]1COC(=O)[C@@H]1C  1.0
C#CC[C@@H]1COC(=O)[C@H]1C   0.0

**C13H16N4O2S**

isomer                                         ΔH relative to the lowest isomer listed (kcal/mol)
CS(=O)(=O)c1cc2c(/C=N\[C@@H]3CCNC3)cncc2[nH]1  6.2
CS(=O)(=O)c1cc2c(/C=N/[C@@H]3CCNC3)cncc2[nH]1  0.0